Geometry, calculated (gas phase, Å, at the energy minimum):

47
C16H26N4O
H -2.06 -0.45 -0.86
H 0.61 6.18 -1.13
N 2.19 1.30 -2.57
H 1.10 0.57 1.04
H 1.93 5.86 -3.90
H -0.26 -4.35 0.75
H -0.55 -0.64 1.79
H -0.53 -2.41 -0.66
N 2.06 3.12 -3.88
H -1.57 0.92 0.17
C 1.48 3.42 -2.71
C 0.12 -0.38 -0.65
H 2.91 1.36 -4.46
H 0.30 6.39 -3.42
C -1.82 -4.34 2.94
C 1.56 2.26 -1.87
H 1.51 -1.99 1.56
H -0.64 -2.58 3.20
O 0.37 2.77 0.09
N 2.44 1.85 -3.72
C -1.06 -1.15 0.97
H -2.24 -4.92 2.12
C -1.97 -2.19 1.57
H 2.17 0.16 -0.31
C -2.92 -3.96 3.92
H -2.49 -2.75 0.79
C -1.05 -3.16 2.36
C -0.01 -1.76 0.05
H -2.72 -1.77 2.24
H 0.51 5.01 -4.51
C 1.01 1.95 -0.54
C -1.33 -0.10 -0.13
H -2.52 -3.34 4.73
H -1.10 -5.00 3.45
H -3.37 -4.84 4.36
C 1.28 5.34 -1.27
H 1.74 -3.07 0.19
C 1.19 0.53 -0.04
C 0.98 -2.60 0.82
H 1.17 4.67 -0.42
C 0.14 -3.68 1.52
H -3.71 -3.39 3.43
H 0.77 -4.29 2.17
H 2.31 5.71 -1.32
N 0.90 4.65 -2.49
H 0.25 -0.42 -1.73
C 0.92 5.53 -3.65

Structure: CC[C@H]1CC[C@@H]2[C@H](CC(=O)c3n[nH]nc3N(C)C)C[C@H]2C1

22
C9H11ClO
C -0.50 1.89 1.85
C -0.88 0.55 1.44
C 1.66 -0.72 -1.08
C 0.22 -0.93 -3.12
H 2.72 -0.50 -1.18
H 0.18 -2.01 -3.03
H -0.78 -1.82 -0.72
H -2.31 2.28 2.87
C 0.89 -0.18 -2.26
H -1.07 3.65 2.88
C 1.21 -0.04 0.21
H 0.47 2.26 1.56
O 1.95 0.74 0.78
H 1.53 -1.80 -1.01
C -1.34 2.65 2.57
H -1.88 0.25 1.74
Cl 0.10 -3.01 1.09
C -0.79 -1.64 0.34
C -0.17 -0.33 0.71
H 0.92 0.90 -2.39
H -0.31 -0.49 -3.96
H -1.81 -1.70 0.71

Structure: C=C/C=C(/CCl)C(=O)CC=C

23
C8H10O5
H -2.11 0.12 0.53
C 2.93 -0.30 -3.35
C -0.62 -0.09 2.06
O 0.49 -0.50 2.30
H 0.08 -2.02 0.27
H -2.13 -1.40 1.38
H 2.41 -0.76 -4.18
H -1.20 -1.80 -0.89
O 1.22 -1.94 -2.20
H -0.82 1.07 3.89
C -1.68 2.22 2.21
C -1.21 1.00 2.89
O 0.12 0.95 -0.64
H -1.64 3.15 2.75
H 3.47 0.59 -3.68
O -2.60 1.26 2.74
C -0.61 -1.28 -0.14
C 1.20 -0.78 -1.89
C 0.21 -0.24 -0.84
H 3.60 -1.02 -2.90
O 1.98 0.17 -2.38
H -1.63 2.27 1.13
C -1.47 -0.66 0.93

Structure: COC(=O)C(=O)CCC(=O)[C@H]1CO1